Calculated reaction enthalpies from bond strengths (gas phase, 298.15 K, bond dissociation enthalpies in kJ/mol, machine-learned potential, ±2 kJ/mol)

CC(C)CC(C)CBr + F → CF + CC(C)CCCBr; broken C-C in CC(C)CC(C)CBr 356.7, F-H in F 570.3; formed C-F in CF 461.5, C-H in CC(C)CCCBr 398.9; ΔH 927.0 - 860.4 = 66.6 kJ/mol

CC(C)CC(C)CC(C)(C)C + CCl → CC(C)C + CC(CCl)CC(C)(C)C; broken C-C in CC(C)CC(C)CC(C)(C)C 363.5, C-Cl in CCl 349.7; formed C-C in CC(C)C 369.2, C-Cl in CC(CCl)CC(C)(C)C 356.9; ΔH 713.2 - 726.1 = -12.9 kJ/mol